## Calculated binding of pairs of molecules (isolated molecules, best geometry found, against the relaxed molecules far apart, machine-learned potential, ±0.1 kcal/mol)

pair                                                   interaction energy (kcal/mol)  closest contact
methane (C) with naphthalene (c1ccc2ccccc2c1)          -1.9                           H···C 2.90 Å
COC(=S)CBr with ethylene (C=C)                         -2.8                           H···H 2.64 Å
OC[C@@H](Cl)CCl with hydrogen bromide (Br)             -3.0                           O···H 1.88 Å
formaldehyde (C=O) with 2-hydroxypyridine (Oc1ccccn1)  -5.2                           O···H 1.91 Å
CONC(N)=S with benzene (c1ccccc1)                      -5.4                           H···C 2.90 Å
CC[SiH2]P(C)C with hydrogen chloride (Cl)              -6.0                           P···H 2.35 Å
N[C@@H]1CC[C@@H]1S with phenol (Oc1ccccc1)             -6.3                           S···H 2.35 Å
OBC[C@@H]1CO1 with methanol (CO)                       -6.7                           H···O 1.81 Å
N#CC/C=C/P with phenol (Oc1ccccc1)                     -8.1                           N···H 2.34 Å
[C-]#[N+]CC(F)F with acetic acid (CC(=O)O)             -8.4                           C···H 2.10 Å
ammonium ([NH4+]) with carbon disulfide (S=C=S)        -8.7                           H···S 2.26 Å
CNC(=O)O with methylamine (CN)                         -12.6                          H···N 1.72 Å